# Conformers of C[C@]1(N)CCS[C@@](O)(F)[C@H]1Sc1oncc1CCl (calculated, isolated molecules, atoms numbered as in the SMILES, hydrogens last, ±0.4 kJ/mol)

conformer,shape,energy above the lowest (kJ/mol)
1,C1-C2-N3-H22 167°; S6-C7-O8-H28 50°; C7-C10-S11-C12 -102°; C10-S11-C12-O13 -66°; C15-C16-C17-Cl18 -78°; C1 on C2 equatorial; N3 on C2 axial; O8 on C7 equatorial; F9 on C7 axial; S11 on C10 equatorial,0.00
2,C1-C2-N3-H22 63°; S6-C7-O8-H28 54°; C7-C10-S11-C12 -136°; C10-S11-C12-O13 -120°; C15-C16-C17-Cl18 79°; C1 on C2 equatorial; N3 on C2 axial; O8 on C7 equatorial; F9 on C7 axial; S11 on C10 equatorial,5.51
3,C1-C2-N3-H22 56°; S6-C7-O8-H28 47°; C7-C10-S11-C12 -118°; C10-S11-C12-O13 -73°; C15-C16-C17-Cl18 -69°; C1 on C2 axial; N3 on C2 equatorial; O8 on C7 axial; F9 on C7 equatorial; S11 on C10 axial,5.91
4,C1-C2-N3-H22 61°; S6-C7-O8-H28 54°; C7-C10-S11-C12 -110°; C10-S11-C12-O13 -71°; C15-C16-C17-Cl18 -76°; C1 on C2 equatorial; N3 on C2 axial; O8 on C7 equatorial; F9 on C7 axial; S11 on C10 equatorial,9.65
5,C1-C2-N3-H22 -42°; S6-C7-O8-H28 60°; C7-C10-S11-C12 -84°; C10-S11-C12-O13 113°; C15-C16-C17-Cl18 -85°; C1 on C2 equatorial; N3 on C2 axial; O8 on C7 equatorial; F9 on C7 axial; S11 on C10 equatorial,13.76